Electron affinities of radicals, calculated (isolated molecules, 298.15 K, ±0.5 kcal/mol)

radical	anion	electron affinity (kcal/mol)
CC(C)(C)c1ccc([NH])nc1	CC(C)(C)c1ccc([NH-])nc1	40.8
CC([CH]C#N)=Cc1cccs1	CC(=Cc1cccs1)[CH-]C#N	47.1